Conformers of C[C@@H](Br)CCS(C)(=O)=O (calculated, gas phase, atoms numbered as in the SMILES, hydrogens last, ±0.004 eV)

conformer,shape,energy above the lowest (eV)
1,C1-C2-C4-C5 177°; C2-C4-C5-S6 -78°; C4-C5-S6-C7 179°,0.000
2,C1-C2-C4-C5 180°; C2-C4-C5-S6 -64°; C4-C5-S6-C7 96°,0.016
3,C1-C2-C4-C5 174°; C2-C4-C5-S6 -178°; C4-C5-S6-C7 -72°,0.022
4,C1-C2-C4-C5 173°; C2-C4-C5-S6 -80°; C4-C5-S6-C7 -75°,0.042
5,C1-C2-C4-C5 -56°; C2-C4-C5-S6 -175°; C4-C5-S6-C7 73°,0.046